Calculated reaction enthalpies from bond strengths (gas phase, 298.15 K, bond dissociation enthalpies in kcal/mol, from a machine-learned potential, ±0.5 kcal/mol)

[N-]=[N+]=NCCCCl + hydrogen fluoride (F) → [N-]=[N+]=NCCCF + hydrogen chloride (Cl)
Broken: C-Cl in [N-]=[N+]=NCCCCl 85.6, F-H in hydrogen fluoride (F) 136.3
Formed: C-F in [N-]=[N+]=NCCCF 113.6, Cl-H in hydrogen chloride (Cl) 103.0
ΔH = 221.9 - 216.6 = 5.3 kcal/mol